**Computed vibrations (isolated molecules, harmonic)**

CC(C)(C)/C=C/C=C\C=C\c1ccc(N)cc1, C16H21N:

Harmonic vibrations (cm^-1): 15, 23, 32, 58, 105, 109, 140, 168, 188, 205, 235, 257, 283, 286, 306, 321, 330, 343, 358, 363, 403, 409, 425, 460, 499, 526, 541, 564, 620, 648, 664, 729, 778, 780, 813, 823, 835, 867, 869, 875, 945, 947, 949, 958, 961, 963, 968, 992, 1012, 1030, 1033, 1049, 1065, 1091, 1146, 1166, 1198, 1217, 1239, 1243, 1263, 1290, 1306, 1311, 1317, 1329, 1344, 1353, 1360, 1396, 1400, 1425, 1448, 1474, 1486, 1491, 1494, 1509, 1510, 1525, 1556, 1618, 1631, 1654, 1668, 1677, 1689, 3024, 3025, 3030, 3099, 3102, 3106, 3107, 3110, 3110, 3112, 3134, 3144, 3164, 3168, 3168, 3172, 3184, 3187, 3195, 3566, 3670
Zero-point energy: 864 kJ/mol
Entropy at 298.15 K (vibrations below 60 cm^-1 counted as 60): 565.6 J/(mol K)
Rotational constants (GHz): 1.036, 0.133, 0.121

CC(C)(C)/C=C/C=C/C=C/c1cccs1, C14H18S:

Harmonic vibrations (cm^-1): 25, 33, 38, 62, 102, 126, 147, 196, 214, 217, 236, 283, 294, 310, 321, 348, 364, 366, 384, 472, 477, 504, 512, 583, 585, 647, 704, 704, 766, 782, 807, 835, 865, 872, 896, 913, 940, 946, 947, 960, 962, 983, 1023, 1049, 1050, 1063, 1098, 1159, 1164, 1197, 1235, 1241, 1243, 1266, 1298, 1314, 1322, 1325, 1334, 1356, 1396, 1399, 1402, 1427, 1472, 1486, 1491, 1494, 1510, 1510, 1525, 1556, 1640, 1667, 1693, 3024, 3026, 3031, 3100, 3102, 3108, 3108, 3111, 3111, 3113, 3135, 3139, 3144, 3151, 3161, 3208, 3225, 3255
Zero-point energy: 732 kJ/mol
Entropy at 298.15 K (vibrations below 60 cm^-1 counted as 60): 536.8 J/(mol K)
Rotational constants (GHz): 2.226, 0.123, 0.119